Calculated geometry (gas phase, Å, at the energy minimum):

17
C3H9BN2O2
N -2.0749 -0.5054 -1.4085
H -1.9001 0.4893 -1.3299
H -0.1772 -0.9996 -2.0917
C -0.8173 -1.2224 -1.2371
C -0.0698 -0.8636 0.0191
H 2.4665 1.8239 0.9799
B 0.5543 1.4438 0.9758
H -0.6056 2.5751 2.0307
H -0.5646 -1.1260 0.9501
H 1.9233 -1.0597 0.9731
N 0.6246 0.4011 0.0039
C 1.4198 -0.8113 0.0464
H -1.0233 -2.2937 -1.2522
H -2.7126 -0.7392 -0.6581
H 1.9644 -1.0532 -0.8573
O -0.6710 1.8142 1.4518
O 1.6636 2.1268 1.4041
SMILES: NC[C@H]1C[N@]1B(O)O

20
C6H12N2
H 2.4560 -1.5908 0.2655
H 0.0924 2.3412 0.5090
C -1.0346 1.7403 -1.0644
H -0.2718 1.8751 -1.8392
N -0.8188 2.5599 0.1250
C 1.1372 -0.7943 1.8614
H -1.8243 0.0146 0.0347
H 1.6645 -2.8859 1.2846
C -1.0446 0.2977 -0.6647
C 0.3326 -1.2157 0.6741
H -2.0009 2.0051 -1.4964
H -0.1448 -0.5001 -2.5381
H 0.7930 -1.0878 2.8407
C 1.6543 -1.8659 0.9329
N 0.2704 -0.2951 -0.4266
H -0.8075 3.5413 -0.1167
H -0.5626 -1.8052 0.8591
H -0.9693 -1.7474 -1.4806
H 1.6067 0.1753 1.8015
C -0.5280 -0.7620 -1.5618
SMILES: NC[C@H]1C[N@]1C1CC1

23
C7H14N2
H 0.4620 1.2754 -1.1076
H -1.5771 -2.0446 0.4069
C 2.5465 -0.3041 -1.4613
H -0.7129 1.5684 2.2843
H -0.3326 2.4407 0.7191
H 0.4963 -0.9614 -2.2132
H 1.0418 -1.6867 -0.6817
H 2.5718 0.0253 0.7029
H 2.6737 0.3043 -2.3547
C -0.6232 1.5185 1.2083
H -3.4287 0.0988 1.1086
C 0.8059 0.4502 -0.4682
C -2.4343 -0.3502 1.1140
H -3.1454 -2.2431 0.7866
H -2.1261 -0.4728 2.1581
H 2.7580 1.5633 -0.1746
C 2.3180 0.5691 -0.2059
N -0.0515 0.2751 0.6833
C 1.0901 -0.8020 -1.3162
H 3.3392 -1.0462 -1.4215
N -2.4874 -1.6026 0.3641
C -1.4641 0.5715 0.4427
H -1.7202 0.8531 -0.5739
SMILES: NC[C@H]1C[N@]1C1CCC1

20
C7H10N2O
H 0.9304 -0.6097 -1.3031
H -1.5094 -0.4537 -1.5036
C -1.1099 2.0669 -0.4478
N -0.4035 -0.2229 0.3597
H 1.2333 -3.0359 -0.6450
H 0.6295 -3.6386 1.5903
C -1.1206 -1.0009 -0.6552
O 0.8424 1.7167 0.5859
N 0.1606 -2.8713 1.1309
C 0.3501 -1.1126 -0.5383
C -0.4267 3.3222 -0.3102
H -0.7641 4.2894 -0.6373
C -0.2913 1.1400 0.1154
H -1.7383 -1.7881 -0.2529
H -0.0432 -2.1727 1.8347
H -2.0741 1.8840 -0.8860
H 1.9915 -1.9382 0.5076
H 1.5750 3.6558 0.6224
C 0.7417 3.0536 0.3144
C 1.0265 -2.2839 0.1183
SMILES: NC[C@H]1CN1c1ccco1

13
C3H8N2
H -0.0841 -2.5526 -0.2524
C 0.3078 -1.6025 0.0779
H 1.6355 0.0215 -0.5801
H 0.7624 -1.6011 1.0614
H -1.6478 1.9033 -0.3212
N -0.7814 1.9267 0.2000
N -0.4779 -0.4311 -0.2954
H -1.2747 0.3510 1.4438
C 0.8323 -0.6287 -0.9088
C -0.5000 0.6161 0.7253
H 0.4584 0.6583 1.2598
H 0.8267 -0.8672 -1.9616
H -0.0572 2.2064 -0.4486
SMILES: NCN1CC1

16
C4H7F3N2
N -0.3320 0.0439 0.6580
H -2.6569 0.6799 -0.3641
C 0.7849 -1.7903 -0.6202
F 1.9967 -2.1217 -1.0867
F 0.4981 -2.6169 0.3815
C -0.8922 1.3631 0.3407
C 0.7576 -0.3532 -0.2089
H 1.0570 0.3178 -1.0066
N -1.9292 1.3208 -0.6506
H -1.2985 1.7638 1.2677
H 1.5062 1.0214 1.3141
C 1.0271 0.0584 1.1862
H -1.5679 0.9850 -1.5334
H 1.2452 -0.6878 1.9348
H -0.1040 2.0420 -0.0081
F -0.0921 -2.0261 -1.6045
SMILES: NC[N@]1C[C@H]1C(F)(F)F